A relaxed molecule: calculated positions (Å); atoms in no particular order

atom x y z
C1 -2.486 1.606 -1.196
H2 0.259 -2.598 2.209
C3 0.353 -0.784 1.565
N4 -2.535 3.990 -1.652
C5 2.571 -2.024 -1.108
H6 -0.702 2.262 2.151
O7 0.733 -1.805 2.476
H8 -1.960 4.808 -1.541
H9 -3.000 1.419 -2.130
H10 0.985 0.075 1.799
C11 -2.163 0.547 -0.359
H12 -1.729 -1.269 1.514
H13 0.467 -0.430 -0.565
C14 -1.197 2.068 1.207
H15 0.090 -2.608 -1.035
O16 -0.143 -2.347 -0.135
C17 -1.114 -0.397 1.736
N18 2.076 -1.554 0.067
H19 4.440 -2.511 -0.115
H20 -1.259 -0.146 2.788
C21 -1.512 3.134 0.376
H22 -2.644 3.752 -2.624
C23 4.023 -2.419 -1.115
C24 -1.513 0.756 0.856
H25 4.129 -3.359 -1.650
H26 -1.266 4.145 0.676
H27 2.542 -1.787 0.928
C28 0.671 -1.229 0.148
C29 -2.159 2.915 -0.841
O30 1.872 -2.091 -2.110
H31 4.580 -1.658 -1.658
H32 -2.413 -0.463 -0.658

Bonds of each atom but hydrogen, with their lengths:
C1: H9 1.082, C11 1.388, C29 1.395
C3: O7 1.420, H10 1.092, C17 1.527, C28 1.519
N4: H8 1.006, H22 1.007, C29 1.398
C5: N18 1.359, C23 1.505, O30 1.224
O7: H2 0.962, C3 1.420
C11: C1 1.388, C24 1.394, H32 1.083
C14: H6 1.083, C21 1.388, C24 1.394
O16: H15 0.966, C28 1.412
C17: C3 1.527, H12 1.090, H20 1.091, C24 1.504
N18: C5 1.359, H27 1.006, C28 1.444
C21: C14 1.388, H26 1.083, C29 1.396
C23: C5 1.505, H19 1.087, H25 1.087, H31 1.088
C24: C11 1.394, C14 1.394, C17 1.504
C28: C3 1.519, H13 1.090, O16 1.412, N18 1.444
C29: C1 1.395, N4 1.398, C21 1.396
O30: C5 1.224

Double bond: C5=O30
Aromatic bonds: C1:C11, C1:C29, C11:C24, C14:C21, C14:C24, C21:C29

SMILES: CC(=O)N[C@@H](O)[C@H](O)Cc1ccc(N)cc1

Atoms in the order of the SMILES: C23, C5, O30, N18, C28, O16, C3, O7, C17, C24, C14, C21, C29, N4, C1, C11